**Conformers of CC(C)(C(=O)N(C(=O)O)c1ccccc1C=O)c1nc(S)n[nH]1 (calculated, isolated molecules, atoms numbered as in the SMILES, hydrogens last, ±0.004 eV)**

conformer: shape | ΔE (eV)
- 1: C1-C2-C4-O5 -17°; C2-C4-N6-C7 174°; C4-N6-C7-O8 -175°; N6-C7-O9-H30 -4°; C4-N6-C10-C11 -94°; hydrogen bond O9-H···O5 1.59 Å | 0.000
- 2: C1-C2-C4-O5 -147°; C2-C4-N6-C7 177°; C4-N6-C7-O8 -175°; N6-C7-O9-H30 -5°; C4-N6-C10-C11 -107°; hydrogen bond O9-H···O5 1.59 Å | 0.076
- 3: C1-C2-C4-O5 -92°; C2-C4-N6-C7 -17°; C4-N6-C7-O8 -14°; N6-C7-O9-H30 179°; C4-N6-C10-C11 90° | 0.136
- 4: C1-C2-C4-O5 26°; C2-C4-N6-C7 -16°; C4-N6-C7-O8 -15°; N6-C7-O9-H30 179°; C4-N6-C10-C11 90° | 0.150